## Conformers of C#Cc1cc(C(=O)OC)c(C(=O)Nc2cc([P@@](C)CO)c[nH]2)nn1, calculated (isolated molecules, atoms numbered as in the SMILES, hydrogens last, machine-learned potential, ±0.1 kcal/mol)

conformer,shape,energy above the lowest (kcal/mol)
1,C4-C5-C6-O7 69°; C5-C6-O8-C9 -175°; C5-C10-C11-O12 6°; C10-C11-N13-C14 -179°; C11-N13-C14-C15 -180°; hydrogen bond N22-H···O12 2.04 Å,0.00
2,C4-C5-C6-O7 69°; C5-C6-O8-C9 -175°; C5-C10-C11-O12 6°; C10-C11-N13-C14 -177°; C11-N13-C14-C15 -179°; hydrogen bond N22-H···O12 2.04 Å,0.21
3,C4-C5-C6-O7 -71°; C5-C6-O8-C9 175°; C5-C10-C11-O12 -5°; C10-C11-N13-C14 179°; C11-N13-C14-C15 -180°; hydrogen bond N22-H···O12 2.04 Å,1.55
4,C4-C5-C6-O7 74°; C5-C6-O8-C9 -176°; C5-C10-C11-O12 3°; C10-C11-N13-C14 -179°; C11-N13-C14-C15 180°; hydrogen bond N22-H···O12 2.05 Å,1.68